**Bond lengths and angles (computed, isolated molecules, atoms numbered as in the SMILES, hydrogens last)**

NC[C@@H]1N[C@@H](S)NC[C@H]1C(N)=O

{"bond": "N1-C2", "length_angstrom": 1.462}
{"bond": "C2-C3", "length_angstrom": 1.521}
{"bond": "C3-N4", "length_angstrom": 1.459}
{"bond": "N4-C5", "length_angstrom": 1.437}
{"bond": "C5-S6", "length_angstrom": 1.861}
{"bond": "C5-N7", "length_angstrom": 1.446}
{"bond": "N7-C8", "length_angstrom": 1.457}
{"bond": "C8-C9", "length_angstrom": 1.525}
{"bond": "C9-C10", "length_angstrom": 1.511}
{"bond": "C10-N11", "length_angstrom": 1.358}
{"bond": "C10=O12", "length_angstrom": 1.220}
{"bond": "C9-C3", "length_angstrom": 1.543}

{"angle": "N1-C2-C3", "value_degrees": 110.3}
{"angle": "C2-C3-N4", "value_degrees": 108.6}
{"angle": "C2-C3-C9", "value_degrees": 112.5}
{"angle": "N4-C3-C9", "value_degrees": 110.7}
{"angle": "C3-N4-C5", "value_degrees": 114.4}
{"angle": "N4-C5-S6", "value_degrees": 110.1}
{"angle": "N4-C5-N7", "value_degrees": 113.3}
{"angle": "S6-C5-N7", "value_degrees": 109.9}
{"angle": "C5-N7-C8", "value_degrees": 113.6}
{"angle": "N7-C8-C9", "value_degrees": 107.7}
{"angle": "C8-C9-C10", "value_degrees": 115.4}
{"angle": "C8-C9-C3", "value_degrees": 109.0}
{"angle": "C10-C9-C3", "value_degrees": 110.8}
{"angle": "C9-C10-N11", "value_degrees": 116.8}

NC[C@@H]1N[C@H](S)NC[C@H]1C(N)=O

{"bond": "N1-C2", "length_angstrom": 1.469}
{"bond": "C2-C3", "length_angstrom": 1.521}
{"bond": "C3-N4", "length_angstrom": 1.467}
{"bond": "N4-C5", "length_angstrom": 1.448}
{"bond": "C5-S6", "length_angstrom": 1.809}
{"bond": "C5-N7", "length_angstrom": 1.453}
{"bond": "N7-C8", "length_angstrom": 1.465}
{"bond": "C8-C9", "length_angstrom": 1.522}
{"bond": "C9-C10", "length_angstrom": 1.515}
{"bond": "C10-N11", "length_angstrom": 1.361}
{"bond": "C10=O12", "length_angstrom": 1.218}
{"bond": "C9-C3", "length_angstrom": 1.539}

{"angle": "N1-C2-C3", "value_degrees": 112.1}
{"angle": "C2-C3-N4", "value_degrees": 110.1}
{"angle": "C2-C3-C9", "value_degrees": 114.4}
{"angle": "N4-C3-C9", "value_degrees": 110.8}
{"angle": "C3-N4-C5", "value_degrees": 110.9}
{"angle": "N4-C5-S6", "value_degrees": 111.9}
{"angle": "N4-C5-N7", "value_degrees": 111.3}
{"angle": "S6-C5-N7", "value_degrees": 109.3}
{"angle": "C5-N7-C8", "value_degrees": 111.4}
{"angle": "N7-C8-C9", "value_degrees": 108.7}
{"angle": "C8-C9-C10", "value_degrees": 111.0}
{"angle": "C8-C9-C3", "value_degrees": 108.4}
{"angle": "C10-C9-C3", "value_degrees": 111.2}
{"angle": "C9-C10-N11", "value_degrees": 114.1}

NC[C@@H]1N[C@H]([N+](=O)[O-])CC[C@@]1(CCO)C(N)=O

{"bond": "N1-C2", "length_angstrom": 1.463}
{"bond": "C2-C3", "length_angstrom": 1.520}
{"bond": "C3-N4", "length_angstrom": 1.461}
{"bond": "N4-C5", "length_angstrom": 1.437}
{"bond": "C5-N6", "length_angstrom": 1.514}
{"bond": "N6=O7", "length_angstrom": 1.219}
{"bond": "N6-O8", "length_angstrom": 1.220}
{"bond": "C5-C9", "length_angstrom": 1.510}
{"bond": "C9-C10", "length_angstrom": 1.528}
{"bond": "C10-C11", "length_angstrom": 1.542}
{"bond": "C11-C12", "length_angstrom": 1.545}
{"bond": "C12-C13", "length_angstrom": 1.516}
{"bond": "C13-O14", "length_angstrom": 1.429}
{"bond": "C11-C15", "length_angstrom": 1.540}
{"bond": "C15-N16", "length_angstrom": 1.354}
{"bond": "C15=O17", "length_angstrom": 1.222}
{"bond": "C11-C3", "length_angstrom": 1.546}

{"angle": "N1-C2-C3", "value_degrees": 108.5}
{"angle": "C2-C3-N4", "value_degrees": 108.1}
{"angle": "C2-C3-C11", "value_degrees": 114.0}
{"angle": "N4-C3-C11", "value_degrees": 110.0}
{"angle": "C3-N4-C5", "value_degrees": 110.9}
{"angle": "N4-C5-N6", "value_degrees": 107.1}
{"angle": "N4-C5-C9", "value_degrees": 110.2}
{"angle": "N6-C5-C9", "value_degrees": 111.6}
{"angle": "C5-N6-O7", "value_degrees": 118.6}
{"angle": "C5-N6-O8", "value_degrees": 116.0}
{"angle": "O7-N6-O8", "value_degrees": 125.3}
{"angle": "C5-C9-C10", "value_degrees": 109.3}
{"angle": "C9-C10-C11", "value_degrees": 112.9}
{"angle": "C10-C11-C12", "value_degrees": 113.1}

NC[C@@H]1N[C@H]([N+](=O)[O-])CC[C@]1(CCO)C(N)=O

{"bond": "N1-C2", "length_angstrom": 1.462}
{"bond": "C2-C3", "length_angstrom": 1.531}
{"bond": "C3-N4", "length_angstrom": 1.467}
{"bond": "N4-C5", "length_angstrom": 1.411}
{"bond": "C5-N6", "length_angstrom": 1.576}
{"bond": "N6=O7", "length_angstrom": 1.217}
{"bond": "N6-O8", "length_angstrom": 1.224}
{"bond": "C5-C9", "length_angstrom": 1.513}
{"bond": "C9-C10", "length_angstrom": 1.522}
{"bond": "C10-C11", "length_angstrom": 1.533}
{"bond": "C11-C12", "length_angstrom": 1.539}
{"bond": "C12-C13", "length_angstrom": 1.514}
{"bond": "C13-O14", "length_angstrom": 1.422}
{"bond": "C11-C15", "length_angstrom": 1.534}
{"bond": "C15-N16", "length_angstrom": 1.361}
{"bond": "C15=O17", "length_angstrom": 1.216}
{"bond": "C11-C3", "length_angstrom": 1.545}

{"angle": "N1-C2-C3", "value_degrees": 109.2}
{"angle": "C2-C3-N4", "value_degrees": 113.6}
{"angle": "C2-C3-C11", "value_degrees": 114.3}
{"angle": "N4-C3-C11", "value_degrees": 109.0}
{"angle": "C3-N4-C5", "value_degrees": 119.1}
{"angle": "N4-C5-N6", "value_degrees": 112.6}
{"angle": "N4-C5-C9", "value_degrees": 112.7}
{"angle": "N6-C5-C9", "value_degrees": 109.6}
{"angle": "C5-N6-O7", "value_degrees": 119.7}
{"angle": "C5-N6-O8", "value_degrees": 115.5}
{"angle": "O7-N6-O8", "value_degrees": 124.7}
{"angle": "C5-C9-C10", "value_degrees": 111.4}
{"angle": "C9-C10-C11", "value_degrees": 111.3}
{"angle": "C10-C11-C12", "value_degrees": 111.7}

NC[C@@H]1N[C@@H]2[C@@H](OC[C@@H]2S(N)(=O)=O)S1

{"bond": "N1-C2", "length_angstrom": 1.461}
{"bond": "C2-C3", "length_angstrom": 1.517}
{"bond": "C3-N4", "length_angstrom": 1.450}
{"bond": "N4-C5", "length_angstrom": 1.461}
{"bond": "C5-C6", "length_angstrom": 1.561}
{"bond": "C6-O7", "length_angstrom": 1.414}
{"bond": "O7-C8", "length_angstrom": 1.414}
{"bond": "C8-C9", "length_angstrom": 1.536}
{"bond": "C9-S10", "length_angstrom": 1.790}
{"bond": "S10-N11", "length_angstrom": 1.628}
{"bond": "S10=O12", "length_angstrom": 1.428}
{"bond": "S10=O13", "length_angstrom": 1.426}
{"bond": "C6-S14", "length_angstrom": 1.782}
{"bond": "S14-C3", "length_angstrom": 1.846}
{"bond": "C9-C5", "length_angstrom": 1.550}

{"angle": "N1-C2-C3", "value_degrees": 110.2}
{"angle": "C2-C3-N4", "value_degrees": 110.8}
{"angle": "C2-C3-S14", "value_degrees": 111.3}
{"angle": "N4-C3-S14", "value_degrees": 106.0}
{"angle": "C3-N4-C5", "value_degrees": 110.8}
{"angle": "N4-C5-C6", "value_degrees": 110.2}
{"angle": "N4-C5-C9", "value_degrees": 116.7}
{"angle": "C6-C5-C9", "value_degrees": 102.9}
{"angle": "C5-C6-O7", "value_degrees": 106.0}
{"angle": "C5-C6-S14", "value_degrees": 107.5}
{"angle": "O7-C6-S14", "value_degrees": 111.4}
{"angle": "C6-O7-C8", "value_degrees": 106.6}
{"angle": "O7-C8-C9", "value_degrees": 105.5}
{"angle": "C8-C9-S10", "value_degrees": 109.6}

NC[C@@H]1N[C@@H]2[C@H](OC[C@@H]2S(N)(=O)=O)S1

{"bond": "N1-C2", "length_angstrom": 1.450}
{"bond": "C2-C3", "length_angstrom": 1.525}
{"bond": "C3-N4", "length_angstrom": 1.465}
{"bond": "N4-C5", "length_angstrom": 1.449}
{"bond": "C5-C6", "length_angstrom": 1.514}
{"bond": "C6-O7", "length_angstrom": 1.408}
{"bond": "O7-C8", "length_angstrom": 1.437}
{"bond": "C8-C9", "length_angstrom": 1.564}
{"bond": "C9-S10", "length_angstrom": 1.773}
{"bond": "S10-N11", "length_angstrom": 1.637}
{"bond": "S10=O12", "length_angstrom": 1.434}
{"bond": "S10=O13", "length_angstrom": 1.427}
{"bond": "C6-S14", "length_angstrom": 1.800}
{"bond": "S14-C3", "length_angstrom": 1.901}
{"bond": "C9-C5", "length_angstrom": 1.529}

{"angle": "N1-C2-C3", "value_degrees": 115.4}
{"angle": "C2-C3-N4", "value_degrees": 111.9}
{"angle": "C2-C3-S14", "value_degrees": 109.8}
{"angle": "N4-C3-S14", "value_degrees": 109.2}
{"angle": "C3-N4-C5", "value_degrees": 103.7}
{"angle": "N4-C5-C6", "value_degrees": 107.4}
{"angle": "N4-C5-C9", "value_degrees": 126.3}
{"angle": "C6-C5-C9", "value_degrees": 101.7}
{"angle": "C5-C6-O7", "value_degrees": 102.8}
{"angle": "C5-C6-S14", "value_degrees": 102.8}
{"angle": "O7-C6-S14", "value_degrees": 120.8}
{"angle": "C6-O7-C8", "value_degrees": 102.1}
{"angle": "O7-C8-C9", "value_degrees": 107.2}
{"angle": "C8-C9-S10", "value_degrees": 111.8}